## Bonds broken and formed (calculated, isolated molecules, 298.15 K, bond dissociation enthalpies in kJ/mol, from a machine-learned potential, ±2 kJ/mol)

COC1CN(Cl)CCO1 + water (O) -> methanol (CO) + OC1CN(Cl)CCO1
Broken: C-O in COC1CN(Cl)CCO1 346, O-H in water (O) 496
Formed: C-O in methanol (CO) 384, O-H in OC1CN(Cl)CCO1 440
ΔH = 842 - 824 = 18 kJ/mol